Computed conformers (isolated molecules, atoms numbered as in the SMILES, hydrogens last, machine-learned potential, ±0.1 kcal/mol)

N#Cc1cc(C2CC2)on1

conformer  shape            ΔE (kcal/mol)
1          C4-C5-C6-C7 75°  0.00
2          C4-C5-C6-C7 34°  0.01

N#Cc1cc(C2CCC2)no1

conformer  shape              ΔE (kcal/mol)
1          C4-C5-C6-C7 53°    0.00
2          C4-C5-C6-C7 -180°  0.31
3          C4-C5-C6-C7 -128°  0.66

N#Cc1cc(O)on1

conformer  shape              ΔE (kcal/mol)
1          C4-C5-O6-H10 179°  0.00
2          C4-C5-O6-H10 1°    1.40

N#Cc1cc(OC(F)(F)F)on1

conformer  shape                                ΔE (kcal/mol)
1          C4-C5-O6-C7 1°; C5-O6-C7-F8 -180°    0.00
2          C4-C5-O6-C7 -179°; C5-O6-C7-F8 180°  1.37

N#Cc1cc(S)on1

conformer  shape              ΔE (kcal/mol)
1          C4-C5-S6-H10 179°  0.00
2          C4-C5-S6-H10 -1°   0.67

N#Cc1ccc(-c2cc(CC(=O)O)no2)cc1

conformer  shape                                                                                                             ΔE (kcal/mol)
1          C5-C6-C7-C8 179°; C8-C9-C10-C11 49°; C9-C10-C11-O12 -20°; C10-C11-O13-H23 178°                                    0.00
2          C5-C6-C7-C8 3°; C8-C9-C10-C11 61°; C9-C10-C11-O12 120°; C10-C11-O13-H23 180°                                      1.12
3          C5-C6-C7-C8 -6°; C8-C9-C10-C11 134°; C9-C10-C11-O12 -149°; C10-C11-O13-H23 -7°; hydrogen bond O13-H···N14 1.89 Å  2.59
4          C5-C6-C7-C8 -178°; C8-C9-C10-C11 47°; C9-C10-C11-O12 -20°; C10-C11-O13-H23 -4°                                    5.12